Isomers (computed, isolated molecules, 298.15 K):

C14H11F3S (±1.2 kJ/mol)

isomer,enthalpy above the lowest of these (kJ/mol)
C#C/C=C\S[C@H](C=C)c1ccc(C(F)(F)F)cc1,0
C#C/C=C/S[C@H](C=C)c1ccc(C(F)(F)F)cc1,3

C9H11NO6S (±3 kJ/mol)

isomer,enthalpy above the lowest of these (kJ/mol)
CS(=O)(=O)C(O)(O)Cc1ccc([N+](=O)[O-])cc1,0
O=[N+]([O-])CS(=O)(=O)c1ccccc1[C@H](O)CO,97

C19H35N3O2 (±1.4 kJ/mol)

isomer,enthalpy above the lowest of these (kJ/mol)
CN([C@H]1CCCC[C@@H]1C=O)[C@@H]1CC[C@H](N[C@@H]2CCCCOCC2)N1,0
CN([C@H]1CCCC[C@H]1C=O)[C@@H]1CC[C@H](N[C@H]2CCCCOCC2)N1,5
CN([C@H]1CCCC[C@H]1C=O)[C@@H]1CC[C@@H](N[C@@H]2CCCCOCC2)N1,7
CN([C@H]1CCCC[C@H]1C=O)[C@@H]1CC[C@H](N[C@@H]2CCCCOCC2)N1,23